**Proton affinities (computed, gas phase, 298.15 K, from a machine-learned potential, ±2 kJ/mol)**

OCC1CN(c2ccccc2)CCO1:

ion formed,atom,proton affinity (kJ/mol)
OCC1C[NH+](c2ccccc2)CCO1,N,952.0
OCC1CN(c2ccccc2)CC[OH+]1,O,846.8

C=COC(C=CC(N)=O)CC#N:

ion formed,atom,proton affinity (kJ/mol)
C=COC(C=CC(N)=[OH+])CC#N,O,890.2
C=COC(C=CC(N)=O)CC#[NH+],N,826.4

CC(=O)OCC#CCBr:

ion formed,atom,proton affinity (kJ/mol)
CC(=[OH+])OCC#CCBr,O,832.8
CC(=O)[OH+]CC#CCBr,O,753.2

CCCOC(=O)CC#N:

ion formed,atom,proton affinity (kJ/mol)
CCCOC(=[OH+])CC#N,O,797.1
CCCOC(=O)CC#[NH+],N,791.2
CCC[OH+]C(=O)CC#N,O,726.5

CC(C)c1nccc(S)n1:

ion formed,atom,proton affinity (kJ/mol)
CC(C)c1nc(S)cc[nH+]1,N,935.7
CC(C)c1nccc(S)[nH+]1,N,912.9
CC(C)c1nccc([SH2+])n1,S,757.8